Proton affinities, computed (gas phase, 298.15 K, machine-learned potential, ±0.02 eV)

O=Cc1cc(O)nc(S)n1

{"ion_formed": "O=Cc1cc(O)nc(S)[nH+]1", "atom": "N", "proton_affinity_ev": 9.305}
{"ion_formed": "O=Cc1cc(O)[nH+]c(S)n1", "atom": "N", "proton_affinity_ev": 8.902}
{"ion_formed": "Oc1cc(C=[OH+])nc(S)n1", "atom": "O", "proton_affinity_ev": 8.416}
{"ion_formed": "O=Cc1cc(O)nc([SH2+])n1", "atom": "S", "proton_affinity_ev": 7.720}
{"ion_formed": "O=Cc1cc([OH2+])nc(S)n1", "atom": "O", "proton_affinity_ev": 7.103}

O=Cc1cc([N+](=O)[O-])nc(Cl)n1

{"ion_formed": "O=Cc1cc([N+](=O)[O-])nc(Cl)[nH+]1", "atom": "N", "proton_affinity_ev": 8.396}
{"ion_formed": "O=Cc1cc([N+](=O)[O-])[nH+]c(Cl)n1", "atom": "N", "proton_affinity_ev": 8.326}
{"ion_formed": "O=[N+]([O-])c1cc(C=[OH+])nc(Cl)n1", "atom": "O", "proton_affinity_ev": 7.732}

O=Cc1nc(Cl)cc(C(F)(F)F)n1

{"ion_formed": "O=Cc1nc(Cl)cc(C(F)(F)F)[nH+]1", "atom": "N", "proton_affinity_ev": 8.736}
{"ion_formed": "O=Cc1nc(C(F)(F)F)cc(Cl)[nH+]1", "atom": "N", "proton_affinity_ev": 8.696}
{"ion_formed": "[OH+]=Cc1nc(Cl)cc(C(F)(F)F)n1", "atom": "O", "proton_affinity_ev": 8.130}

OCc1cc(C(F)(F)F)nc(C2CC2)n1

{"ion_formed": "OCc1cc(C(F)(F)F)nc(C2CC2)[nH+]1", "atom": "N", "proton_affinity_ev": 9.510}
{"ion_formed": "OCc1cc(C(F)(F)F)[nH+]c(C2CC2)n1", "atom": "N", "proton_affinity_ev": 9.235}